## Bond lengths and angles of CCOc1cccc(OC(=O)c2ccc(N)c(C)c2)c1, computed (isolated molecules, atoms numbered as in the SMILES, hydrogens last)

bond	length (Å)
C1-C2	1.508
C2-O3	1.421
O3-C4	1.358
C4:C5	1.398
C5:C6	1.383
C6:C7	1.395
C7:C8	1.380
C8-O9	1.390
O9-C10	1.363
C10=O11	1.203
C10-C12	1.476
C12:C13	1.394
C13:C14	1.384
C14:C15	1.397
C15-N16	1.388
C15:C17	1.407
C17-C18	1.500
C17:C19	1.385
C8:C20	1.391
C20:C4	1.391
C19:C12	1.395

angle	value (degrees)
C1-C2-O3	107.3
C2-O3-C4	117.3
O3-C4-C5	115.9
O3-C4-C20	123.8
C5-C4-C20	120.3
C4-C5-C6	119.8
C5-C6-C7	120.8
C6-C7-C8	118.2
C7-C8-O9	117.3
C7-C8-C20	122.4
O9-C8-C20	120.1
C8-O9-C10	118.2
O9-C10-O11	123.5
O9-C10-C12	111.3